# Bonds broken and formed (calculated, gas phase, 298.15 K, bond dissociation enthalpies in kJ/mol, machine-learned potential, ±2 kJ/mol)

OCCC(O)CCc1ccccc1 + Cl -> OCC(Cl)C(O)CCc1ccccc1 + [H][H]: ΔH 61 kJ/mol
  broken: C-H in OCCC(O)CCc1ccccc1 425, Cl-H in Cl 431
  formed: C-Cl in OCC(Cl)C(O)CCc1ccccc1 360, H-H in [H][H] 435